Bonds broken and formed (calculated, gas phase, 298.15 K, bond dissociation enthalpies in kJ/mol, from a machine-learned potential, ±2 kJ/mol):

O=C(O)C1OCOO1 + methane, C → COC(=O)C1OCOO1 + hydrogen, [H][H]: ΔH 92 kJ/mol
  broken: O-H in O=C(O)C1OCOO1 463, C-H in methane, C 438
  formed: O-C in COC(=O)C1OCOO1 374, H-H in hydrogen, [H][H] 435

O=C(O)CC1OCOO1 + chloromethane, CCl → CCC1OCOO1 + O=C(O)Cl: ΔH 5 kJ/mol
  broken: C-C in O=C(O)CC1OCOO1 390, C-Cl in chloromethane, CCl 350
  formed: C-C in CCC1OCOO1 383, C-Cl in O=C(O)Cl 352